Calculated heats of reaction (gas phase, 298.15 K, machine-learned potential, ±0.8 kcal/mol)

reaction: type; ΔH (kcal/mol); Gibbs energy of reaction (kcal/mol)
CS(=O)(=O)CCc1cccc(S(C)(=O)=O)c1 + chlorine (ClCl) → CS(=O)(=O)CCc1ccc(Cl)c(S(C)(=O)=O)c1 + hydrogen chloride (Cl): chlorination of the aromatic ring; -26.0; -25.2
CS(=O)(=O)CCc1cccc(S)c1 + methane (C) → CCS(C)(=O)=O + Cc1cccc(S)c1: exchange of groups with methane; 3.7; -0.3
CS(=O)(=O)CCc1cccc([N+](=O)[O-])c1 + 3 hydrogen ([H][H]) → CS(=O)(=O)CCc1cccc(N)c1 + 2 water (O): reduction of the nitro group with hydrogen; -110.6; -107.6
CS(=O)(=O)c1cccc(CCC#N)c1 + methane (C) → acetonitrile (CC#N) + CCc1cccc(S(C)(=O)=O)c1: exchange of groups with methane; 2.3; 0.4
CS(=O)(=O)c1cccc(CCC(N)=O)c1 + chlorine (ClCl) → CS(=O)(=O)c1cccc(CC(Cl)C(N)=O)c1 + hydrogen chloride (Cl): chlorination of a saturated carbon; -28.8; -27.7
CS(=O)(=O)c1cccc(CCC2CC2)c1 + nitric acid (O[N+](=O)[O-]) → CS(=O)(=O)c1cc(CCC2CC2)ccc1[N+](=O)[O-] + water (O): nitration of the aromatic ring with nitric acid; -23.5; -21.6